Isomers (computed, gas phase, 298.15 K)

**C5H4F4O3 (±0.5 kcal/mol)**

| isomer | ΔH relative to the lowest isomer listed (kcal/mol) |
| --- | --- |
| O=C(CF)OC(=O)CC(F)(F)F | 0.0 |
| O=C1OC[C@@H](F)[C@@H]1OC(F)(F)F | 7.5 |
| O=C(/C=C(\O)OC(F)(F)F)CF | 9.4 |
| O=C(/C=C/F)OCOC(F)(F)F | 14.9 |

**C11H20FNO3 (±0.3 kcal/mol)**

| isomer | ΔH relative to the lowest isomer listed (kcal/mol) |
| --- | --- |
| O[C@@H]1CCO[C@@H]2C[C@@H]([C@H](O)F)NCC[C@H]2C1 | 0.0 |
| O[C@@H]1CCO[C@@H]2C[C@@H]([C@H](O)F)NCC[C@@H]2C1 | 0.6 |
| O[C@@H]1CCO[C@@H]2C[C@@H]([C@@H](O)F)NCC[C@H]2C1 | 0.7 |
| O[C@@H]1CCO[C@@H]2C[C@H]([C@H](O)F)NCC[C@@H]2C1 | 3.3 |